Calculated acidities (gas phase, 298.15 K, machine-learned potential, ±0.5 kcal/mol):

CNC1CCCCCO1:

ion formed: atom | deprotonation enthalpy (kcal/mol)
C[N-]C1CCCCCO1: N | 380.5

CNC1CCCCN1:

CNC1CCCC[N-]1: N | 386.7
C[N-]C1CCCCN1: N | 388.5